Proton affinities (computed, gas phase, 298.15 K, ±2 kJ/mol)

CC(=O)n1ncnc1O:

ion formed: atom, proton affinity (kJ/mol)
- CC(=O)n1nc[nH+]c1O: N, 890
- CC(=O)n1[nH+]cnc1O: N, 852
- CC(=[OH+])n1ncnc1O: O, 811

COC(=O)c1cc(S(C)(=O)=O)oc1C:

- COC(=[OH+])c1cc(S(C)(=O)=O)oc1C: O, 817
- COC(=O)c1cc(S(C)(=O)=[OH+])oc1C: O, 817
- C[OH+]C(=O)c1cc(S(C)(=O)=O)oc1C: O, 742